## Bond lengths and angles (computed, gas phase, atoms numbered as in the SMILES, hydrogens last)

### C#C[C@@H](C)[C@H]1CN[C@H](NC(C)=O)C1

bond: length (Å)
C1#C2: 1.206
C2-C3: 1.466
C3-C4: 1.529
C3-C5: 1.528
C5-C6: 1.523
C6-N7: 1.468
N7-C8: 1.460
C8-N9: 1.457
N9-C10: 1.354
C10-C11: 1.509
C10=O12: 1.222
C8-C13: 1.529
C13-C5: 1.527

angle: value (degrees)
C1-C2-C3: 178.6
C2-C3-C4: 110.4
C2-C3-C5: 110.6
C4-C3-C5: 111.8
C3-C5-C6: 114.1
C3-C5-C13: 114.2
C6-C5-C13: 101.3
C5-C6-N7: 103.2
C6-N7-C8: 109.4
N7-C8-N9: 107.5
N7-C8-C13: 105.5
N9-C8-C13: 112.0
C8-N9-C10: 121.6
N9-C10-C11: 116.0

### C=CCCCC(C)=O

bond: length (Å)
C1=C2: 1.333
C2-C3: 1.496
C3-C4: 1.532
C4-C5: 1.520
C5-C6: 1.514
C6-C7: 1.507
C6=O8: 1.212

angle: value (degrees)
C1-C2-C3: 124.4
C2-C3-C4: 112.7
C3-C4-C5: 113.2
C4-C5-C6: 114.0
C5-C6-C7: 116.1
C5-C6-O8: 122.1
C7-C6-O8: 121.8

### CO[C@@H]1CCCC[C@@](C#N)(CN)CC1

bond: length (Å)
C1-O2: 1.409
O2-C3: 1.420
C3-C4: 1.524
C4-C5: 1.534
C5-C6: 1.531
C6-C7: 1.525
C7-C8: 1.538
C8-C9: 1.473
C9#N10: 1.158
C8-C11: 1.548
C11-N12: 1.448
C8-C13: 1.542
C13-C14: 1.534
C14-C3: 1.528

angle: value (degrees)
C1-O2-C3: 114.4
O2-C3-C4: 104.8
O2-C3-C14: 110.3
C4-C3-C14: 117.0
C3-C4-C5: 115.9
C4-C5-C6: 114.9
C5-C6-C7: 117.0
C6-C7-C8: 117.1
C7-C8-C9: 106.4
C7-C8-C11: 112.0
C7-C8-C13: 114.8
C9-C8-C11: 107.4
C9-C8-C13: 107.7
C11-C8-C13: 108.1

### C1NC[C@@H]2CCOCC[C@H]2N1

bond: length (Å)
C1-N2: 1.458
N2-C3: 1.455
C3-C4: 1.530
C4-C5: 1.530
C5-C6: 1.516
C6-O7: 1.412
O7-C8: 1.415
C8-C9: 1.517
C9-C10: 1.536
C10-N11: 1.467
N11-C1: 1.442
C10-C4: 1.541

angle: value (degrees)
N2-C1-N11: 110.8
C1-N2-C3: 109.2
N2-C3-C4: 111.2
C3-C4-C5: 107.3
C3-C4-C10: 109.4
C5-C4-C10: 112.1
C4-C5-C6: 116.8
C5-C6-O7: 114.0
C6-O7-C8: 112.7
O7-C8-C9: 114.2
C8-C9-C10: 117.9
C9-C10-N11: 106.5
C9-C10-C4: 115.7
N11-C10-C4: 113.7